# Calculated acidities of CN(C)c1ccc(CO)[nH]1 (gas phase, 298.15 K, ±2 kJ/mol)

ion formed: atom; deprotonation enthalpy (kJ/mol)
CN(C)c1ccc(CO)[n-]1: N; 1459.9
CN(C)c1ccc(C[O-])[nH]1: O; 1532.9